Conformers (computed, gas phase, atoms numbered as in the SMILES, hydrogens last, machine-learned potential, ±0.1 kcal/mol):

C[C@H](c1cccnn1)N1CCNC1([Si](C)(C)C)[Si](C)(C)C

| conformer | shape | energy above the lowest (kcal/mol) |
| --- | --- | --- |
| 1 | C1-C2-C3-C4 -121°; C1-C2-N9-C10 35°; N12-C13-Si14-C15 46°; N12-C13-Si18-C19 -57° | 0.00 |
| 2 | C1-C2-C3-C4 -72°; C1-C2-N9-C10 177°; N12-C13-Si14-C15 144°; N12-C13-Si18-C19 56° | 0.50 |
| 3 | C1-C2-C3-C4 -80°; C1-C2-N9-C10 -177°; N12-C13-Si14-C15 -85°; N12-C13-Si18-C19 176° | 0.63 |
| 4 | C1-C2-C3-C4 -59°; C1-C2-N9-C10 78°; N12-C13-Si14-C15 -50°; N12-C13-Si18-C19 -49° | 1.08 |
| 5 | C1-C2-C3-C4 -80°; C1-C2-N9-C10 -178°; N12-C13-Si14-C15 -26°; N12-C13-Si18-C19 56° | 2.17 |

C[C@H](c1cccnn1)c1ccnnn1

| conformer | shape | energy above the lowest (kcal/mol) |
| --- | --- | --- |
| 1 | C1-C2-C3-C4 132°; C1-C2-C9-C10 63° | 0.00 |
| 2 | C1-C2-C3-C4 -58°; C1-C2-C9-C10 -134° | 0.15 |

C[C@H](c1cccnn1)c1nc2c([nH]1)CC2

| conformer | shape | energy above the lowest (kcal/mol) |
| --- | --- | --- |
| 1 | C1-C2-C3-C4 108°; C1-C2-C9-N10 -97°; hydrogen bond N13-H···N8 2.18 Å | 0.00 |
| 2 | C1-C2-C3-C4 -13°; C1-C2-C9-N10 1°; hydrogen bond N13-H···N8 2.26 Å | 0.63 |
| 3 | C1-C2-C3-C4 -66°; C1-C2-C9-N10 37° | 1.32 |

C[C@H](c1cccnn1)c1snnc1C(F)F

| conformer | shape | energy above the lowest (kcal/mol) |
| --- | --- | --- |
| 1 | C1-C2-C3-C4 104°; C1-C2-C9-S10 78°; N12-C13-C14-F15 119° | 0.00 |
| 2 | C1-C2-C3-C4 -43°; C1-C2-C9-S10 89°; N12-C13-C14-F15 123° | 3.63 |
| 3 | C1-C2-C3-C4 -58°; C1-C2-C9-S10 -155°; N12-C13-C14-F15 115° | 3.75 |

C[C@H](c1ccco1)c1nccc2c1CCS2

| conformer | shape | energy above the lowest (kcal/mol) |
| --- | --- | --- |
| 1 | C1-C2-C3-C4 7°; C1-C2-C8-N9 -97° | 0.00 |
| 2 | C1-C2-C3-C4 -105°; C1-C2-C8-N9 18° | 0.02 |
| 3 | C1-C2-C3-C4 -105°; C1-C2-C8-N9 17° | 0.08 |
| 4 | C1-C2-C3-C4 174°; C1-C2-C8-N9 -98° | 0.76 |

C[C@H](c1cccs1)c1ccccc1F

| conformer | shape | energy above the lowest (kcal/mol) |
| --- | --- | --- |
| 1 | C1-C2-C3-C4 130°; C1-C2-C8-C9 29° | 0.00 |
| 2 | C1-C2-C3-C4 -101°; C1-C2-C8-C9 26° | 0.04 |
| 3 | C1-C2-C3-C4 120°; C1-C2-C8-C9 -128° | 1.03 |